Proton affinities of CC(=O)OC(N)CCN, computed (isolated molecules, 298.15 K, machine-learned potential, ±2 kJ/mol):

ion formed: atom; proton affinity (kJ/mol)
CC(=O)OC(N)CC[NH3+]: N; 964.0
CC(=O)OC([NH3+])CCN: N; 960.6